Enthalpies of isomers (calculated, gas phase, 298.15 K)

C8H10F3N3 (±0.03 eV):

| isomer | relative enthalpy (eV) |
| --- | --- |
| FC(F)(F)N1CCCCc2n[nH]cc21 | 0.000 |
| C[C@@H]1Cc2c(n[nH]c2C(F)(F)F)CN1 | 0.064 |
| CC(C)(C)c1nncnc1C(F)(F)F | 0.990 |

C6H8N2O (±0.008 eV):

| isomer | relative enthalpy (eV) |
| --- | --- |
| CC(=O)C/N=C/CC#N | 0.000 |
| CC(=O)C/N=C\CC#N | 0.097 |